**Geometry and vibrations (computed, gas phase, Å, at the energy minimum)**

COCC(C)(C)[C@H]1CC[C@H]2S[C@H](N)C[C@@H]2C1, C13H25NOS

Frequencies (harmonic, cm-1): 36, 50, 66, 83, 121, 141, 172, 213, 226, 232, 241, 268, 288, 294, 313, 315, 331, 349, 362, 382, 397, 416, 449, 471, 479, 485, 535, 569, 635, 672, 731, 789, 817, 865, 869, 890, 912, 940, 945, 955, 963, 985, 988, 1006, 1028, 1042, 1063, 1084, 1107, 1117, 1130, 1151, 1154, 1162, 1180, 1185, 1195, 1217, 1218, 1227, 1238, 1254, 1277, 1280, 1300, 1304, 1322, 1326, 1340, 1354, 1375, 1379, 1387, 1391, 1402, 1410, 1417, 1426, 1430, 1480, 1485, 1488, 1492, 1496, 1499, 1500, 1505, 1513, 1517, 1522, 1534, 1666, 2961, 2990, 2994, 3007, 3008, 3019, 3021, 3031, 3033, 3039, 3045, 3046, 3050, 3078, 3080, 3097, 3100, 3100, 3105, 3110, 3126, 3130, 3138, 3502, 3590
Zero-point energy: 10.118 eV
Entropy at 298.15 K (vibrations below 60 cm^-1 counted as 60): 545.1 J/(mol K)
Rotational constants (GHz): 0.825, 0.272, 0.229

41
COCC(C)(C)[C@H]1CC[C@H]2S[C@H](N)C[C@@H]2C1
C -0.371 3.711 1.967
O -0.022 2.354 2.102
C -1.068 1.508 1.683
C -0.665 0.047 1.842
C -1.849 -0.789 1.352
C -0.482 -0.229 3.339
C 0.691 -0.234 1.127
C 1.026 -1.733 0.983
C 0.464 -2.429 -0.265
C 0.847 -1.628 -1.492
S 0.212 -2.264 -3.071
C 0.051 -0.564 -3.825
N 0.712 -0.379 -5.091
C 0.586 0.400 -2.767
C 0.310 -0.208 -1.406
C 0.936 0.492 -0.211
H -1.246 3.955 2.577
H 0.476 4.302 2.303
H -0.593 3.959 0.924
H -1.965 1.700 2.289
H -1.331 1.724 0.638
H -1.686 -1.849 1.541
H -2.749 -0.497 1.897
H -2.048 -0.658 0.290
H 0.265 0.440 3.763
H -0.168 -1.257 3.517
H -1.423 -0.073 3.870
H 1.433 0.182 1.813
H 2.115 -1.823 0.943
H 0.714 -2.278 1.875
H -0.622 -2.515 -0.229
H 0.865 -3.442 -0.322
H 1.939 -1.578 -1.555
H -1.014 -0.403 -3.981
H 0.303 -0.969 -5.802
H 1.687 -0.641 -5.013
H 1.667 0.504 -2.906
H 0.140 1.386 -2.899
H -0.775 -0.273 -1.277
H 2.019 0.517 -0.375
H 0.621 1.533 -0.148

COCC(C)(C)[C@H]1CC[C@H]2S[C@@H](N)C[C@H]2C1, C13H25NOS

Frequencies (harmonic, cm-1): 33, 54, 71, 87, 110, 148, 164, 178, 186, 227, 234, 249, 253, 273, 300, 318, 326, 354, 364, 370, 378, 423, 438, 476, 501, 520, 569, 592, 616, 707, 738, 796, 810, 836, 870, 887, 915, 936, 942, 947, 954, 981, 992, 1006, 1026, 1030, 1056, 1074, 1100, 1102, 1126, 1138, 1157, 1163, 1176, 1189, 1205, 1219, 1228, 1237, 1241, 1247, 1278, 1286, 1297, 1303, 1312, 1331, 1345, 1351, 1361, 1377, 1392, 1398, 1403, 1408, 1413, 1427, 1431, 1476, 1481, 1486, 1488, 1492, 1495, 1499, 1503, 1512, 1515, 1517, 1533, 1664, 2967, 2991, 3003, 3009, 3016, 3017, 3029, 3033, 3036, 3044, 3044, 3045, 3049, 3072, 3088, 3094, 3097, 3101, 3104, 3106, 3116, 3125, 3137, 3506, 3591
Zero-point energy: 10.107 eV
Entropy at 298.15 K (vibrations below 60 cm^-1 counted as 60): 549.4 J/(mol K)
Rotational constants (GHz): 0.914, 0.268, 0.242

41
COCC(C)(C)[C@H]1CC[C@H]2S[C@@H](N)C[C@H]2C1
C -0.916 -4.530 0.236
O -0.953 -3.148 0.498
C -1.435 -2.426 -0.614
C -1.516 -0.939 -0.282
C -1.909 -0.216 -1.571
C -2.621 -0.750 0.760
C -0.164 -0.438 0.284
C 1.054 -0.847 -0.546
C 2.347 -0.451 0.158
C 2.408 1.021 0.543
S 2.667 2.118 -0.893
C 1.785 3.561 -0.134
N 0.728 4.127 -0.944
C 1.283 3.058 1.231
C 1.133 1.540 1.205
C -0.125 1.080 0.471
H -0.522 -5.021 1.121
H -1.916 -4.918 0.022
H -0.267 -4.752 -0.618
H -0.782 -2.595 -1.480
H -2.436 -2.786 -0.886
H -2.791 -0.686 -2.011
H -2.158 0.826 -1.376
H -1.110 -0.244 -2.311
H -2.394 -1.311 1.666
H -3.573 -1.109 0.367
H -2.750 0.299 1.023
H -0.054 -0.907 1.269
H 1.013 -0.370 -1.530
H 1.069 -1.925 -0.699
H 3.212 -0.711 -0.454
H 2.431 -1.033 1.082
H 3.249 1.175 1.222
H 2.523 4.346 0.007
H 1.109 4.520 -1.795
H 0.068 3.413 -1.223
H 2.020 3.326 1.990
H 0.351 3.567 1.475
H 1.092 1.153 2.229
H -0.995 1.438 1.024
H -0.156 1.545 -0.517